Bonds broken and formed, computed (isolated molecules, 298.15 K, bond dissociation enthalpies in kJ/mol, machine-learned potential, ±2 kJ/mol)

C#CC(C)CCC(C)C + Cl -> C#CC(C)C(Cl)CC(C)C + [H][H]; broken C-H in C#CC(C)CCC(C)C 416.2, Cl-H in Cl 431.1; formed C-Cl in C#CC(C)C(Cl)CC(C)C 356.3, H-H in [H][H] 435.4; ΔH 847.3 - 791.7 = 55.6 kJ/mol